## Heats of reaction (computed, gas phase, 298.15 K, machine-learned potential, ±0.8 kcal/mol)

reaction                                                     type                                                ΔH (kcal/mol)
CC(=O)C(OCC=CCl)C(Br)CBr ⇌ C=CC(OCC=CCl)C(C)=O + BrBr        reverse of the addition of bromine to the C=C bond  27.9
CN(C)c1cccc(N)c1 + CSCC(=O)O ⇌ CSCC(=O)Nc1cccc(N(C)C)c1 + O  reverse of the hydrolysis of the C(=O)-N bond       -6.1